## Computed reaction thermochemistry (isolated molecules, 298.15 K, from a machine-learned potential, ±4 kJ/mol)

reaction: reaction enthalpy (kJ/mol)
COc1nnno1 + ClCl -> ClCOc1nnno1 + Cl: -109.6
CN(C)c1ccc2cc(Br)oc2c1 + O[N+](=O)[O-] -> CN(C)c1cc2oc(Br)cc2cc1[N+](=O)[O-] + O: -101.1
CN(C)c1ccc2cc(Br)oc2c1 + ClCl -> CN(C)c1cc2oc(Br)cc2cc1Cl + Cl: -113.0
CN(C)c1ccc2cc(Br)oc2c1 + ClCl -> CN(C)c1cc(Cl)c2cc(Br)oc2c1 + Cl: -124.5
CN(C)c1ccc2cc(Br)oc2c1 + ClCl -> CN(CCl)c1ccc2cc(Br)oc2c1 + Cl: -138.3
CNC(Sc1ccccc1)N(C)c1cnnnc1 + OO -> CNC(N(C)c1cnnnc1)S(=O)c1ccccc1 + O: -213.7
CNC(Sc1ccccc1)N(C)c1cnnnc1 + ClCl -> CNC(Sc1ccccc1)N(C)c1cnnnc1Cl + Cl: -104.4
CNC(Sc1ccccc1)N(C)c1cnnnc1 + ClCl -> CNC(Sc1ccccc1Cl)N(C)c1cnnnc1 + Cl: -116.4
CNC(Sc1ccccc1)N(C)c1cnnnc1 + ClCl -> CNC(Cl)(Sc1ccccc1)N(C)c1cnnnc1 + Cl: -112.8